Reaction enthalpies from bond strengths, calculated (isolated molecules, 298.15 K, bond dissociation enthalpies in kJ/mol, machine-learned potential, ±2 kJ/mol)

NCN1CCC(C(=O)O)C1 + OO → O=C(O)C1CCN(CO)C1 + NO; broken C-N in NCN1CCC(C(=O)O)C1 340.3, O-O in OO 209.5; formed C-O in O=C(O)C1CCN(CO)C1 379.3, N-O in NO 265.9; ΔH 549.8 - 645.2 = -95.4 kJ/mol

NCN1CCC(C(F)(F)F)C1 + N → NCN1CCC(N)C1 + FC(F)F; broken C-C in NCN1CCC(C(F)(F)F)C1 415.0, N-H in N 448.6; formed C-N in NCN1CCC(N)C1 351.5, C-H in FC(F)F 446.1; ΔH 863.6 - 797.6 = 66.0 kJ/mol

NCN1CCC(O)C1 + CCl → C + NCN1CC(O)CC1Cl; broken H-C in NCN1CCC(O)C1 379.3, C-Cl in CCl 349.7; formed H-C in C 438.0, C-Cl in NCN1CC(O)CC1Cl 337.6; ΔH 729.0 - 775.6 = -46.6 kJ/mol

NCN1CCC(S)C1 + CCl → CCN + SC1CCN(Cl)C1; broken C-N in NCN1CCC(S)C1 309.9, C-Cl in CCl 349.7; formed C-C in CCN 345.1, N-Cl in SC1CCN(Cl)C1 230.5; ΔH 659.6 - 575.6 = 84.0 kJ/mol

NCN1CCCC1 + F → NCN1CCC(F)C1 + [H][H]; broken C-H in NCN1CCCC1 407.9, F-H in F 570.3; formed C-F in NCN1CCC(F)C1 470.7, H-H in [H][H] 435.4; ΔH 978.2 - 906.1 = 72.1 kJ/mol